# Calculated reaction enthalpies from bond strengths (gas phase, 298.15 K, bond dissociation enthalpies in kJ/mol, ±2 kJ/mol)

CS(=O)C=CC=CC=O + chloromethane (CCl) → methane (C) + O=CC=CC=CS(=O)CCl: ΔH -2.7 kJ/mol
  broken: H-C in CS(=O)C=CC=CC=O 428.4, C-Cl in chloromethane (CCl) 349.7
  formed: H-C in methane (C) 438.0, C-Cl in O=CC=CC=CS(=O)CCl 342.8

CC(=O)Nc1ncnc(C(N)=O)n1 + chlorine (ClCl) → hydrogen chloride (Cl) + CC(=O)Nc1nc(Cl)nc(C(N)=O)n1: ΔH -124.5 kJ/mol
  broken: H-C in CC(=O)Nc1ncnc(C(N)=O)n1 454.2, Cl-Cl in chlorine (ClCl) 242.0
  formed: H-Cl in hydrogen chloride (Cl) 431.1, C-Cl in CC(=O)Nc1nc(Cl)nc(C(N)=O)n1 389.6